## Electron affinities of radicals, computed (isolated molecules, 298.15 K, machine-learned potential, ±2 kJ/mol)

radical	anion	electron affinity (kJ/mol)
FC(F)(F)C[N]CCc1ccccc1	FC(F)(F)C[N-]CCc1ccccc1	152